## Conformers, calculated (gas phase, atoms numbered as in the SMILES, hydrogens last, machine-learned potential, ±0.4 kJ/mol)

### CN[C@]12CC[C@H](CCP(C)C)N(C(C)=O)[C@H]1C[C@H](F)C2

conformer	shape	energy above the lowest (kJ/mol)
1	C1-N2-C3-C4 71°; C5-C6-C7-C8 78°; C6-C7-C8-P9 178°; C7-C8-P9-C10 -178°; C6-N12-C13-C14 180°	0.0
2	C1-N2-C3-C4 -77°; C5-C6-C7-C8 60°; C6-C7-C8-P9 178°; C7-C8-P9-C10 -175°; C6-N12-C13-C14 -19°	3.7
3	C1-N2-C3-C4 -77°; C5-C6-C7-C8 -73°; C6-C7-C8-P9 -179°; C7-C8-P9-C10 -177°; C6-N12-C13-C14 -21°	8.2
4	C1-N2-C3-C4 -167°; C5-C6-C7-C8 83°; C6-C7-C8-P9 -176°; C7-C8-P9-C10 76°; C6-N12-C13-C14 180°	8.8
5	C1-N2-C3-C4 -63°; C5-C6-C7-C8 81°; C6-C7-C8-P9 -172°; C7-C8-P9-C10 -170°; C6-N12-C13-C14 179°	11.5

### CN[C@]12CC[C@H](CCP(C)C)N(C(C)=O)[C@@H]1C[C@@H](F)C2

conformer	shape	energy above the lowest (kJ/mol)
1	C1-N2-C3-C4 -57°; C5-C6-C7-C8 77°; C6-C7-C8-P9 178°; C7-C8-P9-C10 -53°; C6-N12-C13-C14 170°	0.0
2	C1-N2-C3-C4 -67°; C5-C6-C7-C8 177°; C6-C7-C8-P9 -62°; C7-C8-P9-C10 98°; C6-N12-C13-C14 9°	2.7
3	C1-N2-C3-C4 -50°; C5-C6-C7-C8 64°; C6-C7-C8-P9 170°; C7-C8-P9-C10 -78°; C6-N12-C13-C14 -165°	3.6
4	C1-N2-C3-C4 -50°; C5-C6-C7-C8 -77°; C6-C7-C8-P9 -171°; C7-C8-P9-C10 61°; C6-N12-C13-C14 -166°	4.4
5	C1-N2-C3-C4 -66°; C5-C6-C7-C8 176°; C6-C7-C8-P9 -179°; C7-C8-P9-C10 -56°; C6-N12-C13-C14 11°	7.7